## Isomers (calculated, isolated molecules, 298.15 K)

### C12H12F2O (±0.2 kcal/mol)

isomer,enthalpy above the lowest of these (kcal/mol)
C=C(CO/C=C/CF)c1ccc(F)cc1,0.0
C=C(CO/C=C\CF)c1ccc(F)cc1,0.8

### C10H17NO2S (±0.2 kcal/mol)

isomer,enthalpy above the lowest of these (kcal/mol)
C=CN[C@H](C)[C@@]1(SC)CC[C@H]2O[C@H]2O1,0.0
C=CN[C@H](C)[C@]1(SC)CC[C@@H]2O[C@@H]2O1,0.8

### C13H19BClN3O4 (±0.3 kcal/mol)

isomer,enthalpy above the lowest of these (kcal/mol)
O=C(N[C@H]1N[C@H](B(O)O)CC[C@@]2(Cl)CCC[C@@H]12)c1ncco1,0.0
O=C(N[C@H]1N[C@@H](B(O)O)CC[C@]2(Cl)CCC[C@H]12)c1ncco1,0.7
O=C(N[C@H]1N[C@H](B(O)O)CC[C@@]2(Cl)CCC[C@H]12)c1ncco1,2.1
O=C(N[C@H]1N[C@H](B(O)O)CC[C@]2(Cl)CCC[C@H]12)c1ncco1,2.4

### C10H11N5O2S (±0.3 kcal/mol)

isomer,enthalpy above the lowest of these (kcal/mol)
O=C(Nc1cnco1)[C@H]1C[C@@H]1CCc1nnns1,0.0
O=C(Nc1cnco1)[C@H]1C[C@H]1CCc1nnns1,2.0

### C6H13NO2S (±0.2 kcal/mol)

isomer,enthalpy above the lowest of these (kcal/mol)
C/N=C(\CCCO)[S@](C)=O,0.0
C/N=C(/CCCO)[S@](C)=O,1.6

### C6H5ClS2 (±0.4 kcal/mol)

isomer,enthalpy above the lowest of these (kcal/mol)
S=C(CCl)c1cccs1,0.0
S=C(Cl)Cc1cccs1,2.8